**Computed conformers (isolated molecules, atoms numbered as in the SMILES, hydrogens last, ±0.1 kcal/mol)**

**C=C(CO/C=C/F)c1ccncc1**

conformer: shape, ΔE (kcal/mol)
1: C1-C2-C3-O4 126°; C2-C3-O4-C5 177°; C3-O4-C5-C6 1°; C1-C2-C8-C9 153°, 0.00
2: C1-C2-C3-O4 102°; C2-C3-O4-C5 179°; C3-O4-C5-C6 0°; C1-C2-C8-C9 26°, 0.06
3: C1-C2-C3-O4 5°; C2-C3-O4-C5 -180°; C3-O4-C5-C6 -1°; C1-C2-C8-C9 147°, 0.17
4: C1-C2-C3-O4 -131°; C2-C3-O4-C5 64°; C3-O4-C5-C6 -132°; C1-C2-C8-C9 31°, 0.34

**CSc1ccc(Cc2cnc(CN)nn2)nn1**

1: C1-S2-C3-C4 -179°; C5-C6-C7-C8 77°; C6-C7-C8-C9 78°; N10-C11-C12-N13 -55°; C11-C12-N13-H28 -63°, 0.00
2: C1-S2-C3-C4 179°; C5-C6-C7-C8 84°; C6-C7-C8-C9 72°; N10-C11-C12-N13 -54°; C11-C12-N13-H28 54°, 0.01
3: C1-S2-C3-C4 180°; C5-C6-C7-C8 80°; C6-C7-C8-C9 82°; N10-C11-C12-N13 58°; C11-C12-N13-H28 -54°, 0.01
4: C1-S2-C3-C4 -180°; C5-C6-C7-C8 71°; C6-C7-C8-C9 90°; N10-C11-C12-N13 59°; C11-C12-N13-H28 63°, 0.02
5: C1-S2-C3-C4 179°; C5-C6-C7-C8 83°; C6-C7-C8-C9 73°; N10-C11-C12-N13 46°; C11-C12-N13-H28 64°, 0.05